Computed conformers (isolated molecules, atoms numbered as in the SMILES, hydrogens last, from a machine-learned potential, ±0.1 kcal/mol)

**C[S@](=O)C[C@H](N=O)S(C)(=O)=O**

conformer	shape	energy above the lowest (kcal/mol)
1	C1-S2-C4-C5 78°; S2-C4-C5-N6 -87°; C4-C5-N6-O7 157°; C4-C5-S8-C9 -167°	0.00
2	C1-S2-C4-C5 165°; S2-C4-C5-N6 -84°; C4-C5-N6-O7 146°; C4-C5-S8-C9 178°	0.82
3	C1-S2-C4-C5 162°; S2-C4-C5-N6 -149°; C4-C5-N6-O7 157°; C4-C5-S8-C9 -167°	1.23
4	C1-S2-C4-C5 77°; S2-C4-C5-N6 -90°; C4-C5-N6-O7 139°; C4-C5-S8-C9 64°	1.44
5	C1-S2-C4-C5 159°; S2-C4-C5-N6 -166°; C4-C5-N6-O7 -12°; C4-C5-S8-C9 -101°	1.74

**C[S@](=O)C[C@@H](N=O)S(C)(=O)=O**

conformer	shape	energy above the lowest (kcal/mol)
1	C1-S2-C4-C5 80°; S2-C4-C5-N6 114°; C4-C5-N6-O7 -155°; C4-C5-S8-C9 174°	0.00
2	C1-S2-C4-C5 170°; S2-C4-C5-N6 71°; C4-C5-N6-O7 -152°; C4-C5-S8-C9 173°	0.19
3	C1-S2-C4-C5 75°; S2-C4-C5-N6 112°; C4-C5-N6-O7 -137°; C4-C5-S8-C9 -65°	1.07
4	C1-S2-C4-C5 169°; S2-C4-C5-N6 75°; C4-C5-N6-O7 -129°; C4-C5-S8-C9 -63°	1.52
5	C1-S2-C4-C5 176°; S2-C4-C5-N6 87°; C4-C5-N6-O7 -139°; C4-C5-S8-C9 83°	2.45